**Enthalpies of homolysis, calculated (gas phase, 298.15 K, ±0.5 kcal/mol)**

**CC(C)(C)CN**

| bond | radicals formed | enthalpy of homolysis (kcal/mol) |
| --- | --- | --- |
| C-H | [CH2]C(C)(C)CN + hydrogen atom ([H]) | 101.9 |
| N-H | CC(C)(C)C[NH] + hydrogen atom ([H]) | 98.8 |
| C-H | CC(C)(C)[CH]N + hydrogen atom ([H]) | 92.8 |
| C-C | methyl radical ([CH3]) + C[C](C)CN | 87.7 |
| C-N | [CH2]C(C)(C)C + amino radical ([NH2]) | 86.1 |
| C-C | tert-butyl radical (C[C](C)C) + [CH2]N | 79.6 |

**O=CN1CCNCC1**

| bond | radicals formed | enthalpy of homolysis (kcal/mol) |
| --- | --- | --- |
| N-H | O=CN1CC[N]CC1 + hydrogen atom ([H]) | 95.9 |
| C-H | O=CN1[CH]CNCC1 + hydrogen atom ([H]) | 94.7 |
| C-H | O=[C]N1CCNCC1 + hydrogen atom ([H]) | 94.2 |
| C-N | formyl radical ([CH]=O) + C1CNCC[N]1 | 94.2 |
| C-H | O=CN1C[CH]NCC1 + hydrogen atom ([H]) | 93.5 |

**O=C(O)c1ccon1**

| bond | radicals formed | enthalpy of homolysis (kcal/mol) |
| --- | --- | --- |
| C-H | O=C(O)c1[c]con1 + hydrogen atom ([H]) | 123.4 |
| C-H | O=C(O)c1c[c]on1 + hydrogen atom ([H]) | 119.9 |
| O-H | [O]C(=O)c1ccon1 + hydrogen atom ([H]) | 111.6 |
| C-O | O=[C]c1ccon1 + hydroxyl radical ([OH]) | 109.8 |
| C-C | O=[C]O + [c]1ccon1 | 107.1 |

**C=CCC(O)CC(C)=O**

| bond | radicals formed | enthalpy of homolysis (kcal/mol) |
| --- | --- | --- |
| C-H | [CH]=CCC(O)CC(C)=O + hydrogen atom ([H]) | 111.2 |
| O-H | C=CCC([O])CC(C)=O + hydrogen atom ([H]) | 108.0 |
| C-H | C=[C]CC(O)CC(C)=O + hydrogen atom ([H]) | 107.7 |
| C-C | vinyl radical ([CH]=C) + [CH2]C(O)CC(C)=O | 101.7 |
| C-O | C=CC[CH]CC(C)=O + hydroxyl radical ([OH]) | 98.5 |
| C-H | [CH2]C(=O)CC(O)CC=C + hydrogen atom ([H]) | 96.4 |
| C-H | C=CCC(O)[CH]C(C)=O + hydrogen atom ([H]) | 94.6 |
| C-H | C=CC[C](O)CC(C)=O + hydrogen atom ([H]) | 93.6 |
| C-H | C=C[CH]C(O)CC(C)=O + hydrogen atom ([H]) | 86.4 |
| C-C | [CH2]C(O)CC=C + acetyl radical (C[C]=O) | 86.1 |
| C-C | C=CCC(O)C[C]=O + methyl radical ([CH3]) | 85.8 |
| C-C | C=CC[CH]O + [CH2]C(C)=O | 82.7 |
| C-C | allyl radical ([CH2]C=C) + CC(=O)C[CH]O | 72.2 |

**CC(=O)CP(=O)(O)O**

| bond | radicals formed | enthalpy of homolysis (kcal/mol) |
| --- | --- | --- |
| O-P | CC(=O)C[P](=O)O + hydroxyl radical ([OH]) | 122.0 |
| O-H | CC(=O)CP([O])(=O)O + hydrogen atom ([H]) | 115.6 |
| C-H | [CH2]C(=O)CP(=O)(O)O + hydrogen atom ([H]) | 96.4 |
| C-H | CC(=O)[CH]P(=O)(O)O + hydrogen atom ([H]) | 95.8 |
| C-P | [CH2]C(C)=O + O=[P](O)O | 88.2 |
| C-C | methyl radical ([CH3]) + O=[C]CP(=O)(O)O | 88.1 |
| C-C | acetyl radical (C[C]=O) + [CH2]P(=O)(O)O | 85.6 |

**COc1nc(F)co1**

| bond | radicals formed | enthalpy of homolysis (kcal/mol) |
| --- | --- | --- |
| C-F | COc1n[c]co1 + fluorine atom ([F]) | 129.6 |
| C-H | COc1nc(F)[c]o1 + hydrogen atom ([H]) | 124.2 |
| C-O | methoxy radical (C[O]) + Fc1co[c]n1 | 114.0 |
| C-H | [CH2]Oc1nc(F)co1 + hydrogen atom ([H]) | 100.3 |
| C-O | methyl radical ([CH3]) + [O]c1nc(F)co1 | 53.9 |

**CC(=S)CC#N**

| bond | radicals formed | enthalpy of homolysis (kcal/mol) |
| --- | --- | --- |
| C-C | [CH2]C(C)=S + [C]#N | 100.5 |
| C-C | methyl radical ([CH3]) + N#CC[C]=S | 87.6 |
| C-H | [CH2]C(=S)CC#N + hydrogen atom ([H]) | 82.9 |
| C-H | CC(=S)[CH]C#N + hydrogen atom ([H]) | 79.5 |
| C-C | C[C]=S + [CH2]C#N | 75.0 |

**NCc1nnns1**

| bond | radicals formed | enthalpy of homolysis (kcal/mol) |
| --- | --- | --- |
| C-C | [CH2]N + [c]1nnns1 | 101.8 |
| N-H | [NH]Cc1nnns1 + hydrogen atom ([H]) | 100.7 |
| C-H | N[CH]c1nnns1 + hydrogen atom ([H]) | 76.9 |
| C-N | amino radical ([NH2]) + [CH2]c1nnns1 | 76.4 |